Bonds broken and formed, calculated (gas phase, 298.15 K, bond dissociation enthalpies in kJ/mol, ±2 kJ/mol)

N#Cc1cccnc1C(N)=O + hydrogen chloride, Cl → NC(=O)c1ncccc1Cl + hydrogen cyanide, C#N
Broken: C-C in N#Cc1cccnc1C(N)=O 546.4, Cl-H in hydrogen chloride, Cl 431.1
Formed: C-Cl in NC(=O)c1ncccc1Cl 388.3, C-H in hydrogen cyanide, C#N 528.3
ΔH = 977.5 - 916.6 = 60.9 kJ/mol